A relaxed molecule: calculated positions (Å); atoms in the order of the SMILES, hydrogens last

COC1=C[C@@H](c2ccc(C)cc2)C1:

atom x y z
C1 1.278 -4.318 1.229
O2 0.615 -3.343 2.023
C3 0.829 -2.094 1.594
C4 1.513 -1.512 0.594
C5 1.114 -0.115 1.048
C6 0.300 0.725 0.107
C7 -0.691 0.156 -0.695
C8 -1.460 0.943 -1.542
C9 -1.268 2.322 -1.619
C10 -2.118 3.175 -2.518
C11 -0.274 2.888 -0.823
C12 0.497 2.102 0.027
C13 0.311 -0.828 2.203
H14 1.031 -5.285 1.652
H15 0.935 -4.263 0.195
H16 2.357 -4.160 1.260
H17 2.120 -1.861 -0.226
H18 1.943 0.476 1.441
H19 -0.850 -0.915 -0.660
H20 -2.220 0.479 -2.159
H21 -2.532 2.591 -3.337
H22 -2.952 3.610 -1.965
H23 -1.541 3.996 -2.941
H24 -0.096 3.955 -0.872
H25 1.267 2.563 0.632
H26 0.658 -0.610 3.212
H27 -0.766 -0.683 2.139

Bonds of each atom but hydrogen, with their lengths:
C1: O2 1.421, H14 1.084, H15 1.091, H16 1.091
O2: C1 1.421, C3 1.338
C3: O2 1.338, C4 1.344, C13 1.497
C4: C3 1.344, C5 1.522, H17 1.078
C5: C4 1.522, C6 1.501, C13 1.577, H18 1.091
C6: C5 1.501, C7 1.396, C12 1.393
C7: C6 1.396, C8 1.389, H19 1.083
C8: C7 1.389, C9 1.394, H20 1.083
C9: C8 1.394, C10 1.503, C11 1.394
C10: C9 1.503, H21 1.088, H22 1.091, H23 1.089
C11: C9 1.394, C12 1.391, H24 1.083
C12: C6 1.393, C11 1.391, H25 1.082
C13: C3 1.497, C5 1.577, H26 1.089, H27 1.089

Double bond: C3=C4
Aromatic bonds: C6:C7, C6:C12, C7:C8, C8:C9, C9:C11, C11:C12

Angles: C1–O2–C3 113°, O2–C3–C4 136°, O2–C3–C13 127°, C4–C3–C13 96°, C3–C4–C5 92°, C4–C5–C6 118°, C4–C5–C13 86°, C6–C5–C13 116°, C5–C6–C7 121°, C5–C6–C12 121°, C7–C6–C12 118°, C6–C7–C8 121°, C7–C8–C9 121°, C8–C9–C10 121°, C8–C9–C11 118°, C10–C9–C11 121°, C9–C11–C12 121°, C6–C12–C11 121°, C3–C13–C5 85°